**Bonds broken and formed, computed (gas phase, 298.15 K, bond dissociation enthalpies in kcal/mol, ±0.6 kcal/mol)**

NCc1ccnc(CC(=O)O)n1 + BrBr → O=C(O)CBr + NCc1ccnc(Br)n1: ΔH 3.0 kcal/mol
  broken: C-C in NCc1ccnc(CC(=O)O)n1 96.8, Br-Br in BrBr 46.0
  formed: C-Br in O=C(O)CBr 62.0, C-Br in NCc1ccnc(Br)n1 77.8